**Bond lengths and angles, computed (gas phase, atoms numbered as in the SMILES, hydrogens last)**

C#CCCC(=O)C[N+](=O)[O-]:

bond	length (Å)
C1#C2	1.205
C2-C3	1.460
C3-C4	1.524
C4-C5	1.503
C5=O6	1.206
C5-C7	1.530
C7-N8	1.485
N8=O9	1.222
N8-O10	1.222

angle	value (degrees)
C1-C2-C3	178.5
C2-C3-C4	111.2
C3-C4-C5	111.8
C4-C5-O6	123.8
C4-C5-C7	119.2
O6-C5-C7	117.0
C5-C7-N8	112.6
C7-N8-O9	117.3
C7-N8-O10	117.1
O9-N8-O10	125.6

C#CCCC(=O)Cc1ccc(OC)cc1:

bond	length (Å)
C1#C2	1.205
C2-C3	1.461
C3-C4	1.524
C4-C5	1.510
C5=O6	1.212
C5-C7	1.517
C7-C8	1.511
C8:C9	1.396
C9:C10	1.385
C10:C11	1.395
C11-O12	1.359
O12-C13	1.414
C11:C14	1.393
C14:C15	1.393
C15:C8	1.391

angle	value (degrees)
C1-C2-C3	178.6
C2-C3-C4	111.6
C3-C4-C5	112.6
C4-C5-O6	122.2
C4-C5-C7	116.2
O6-C5-C7	121.5
C5-C7-C8	109.2
C7-C8-C9	121.5
C7-C8-C15	120.2
C9-C8-C15	118.3
C8-C9-C10	121.1
C9-C10-C11	120.0
C10-C11-O12	115.8
C10-C11-C14	119.7

C=C(C)CC(=O)CB(O)O:

bond	length (Å)
C1=C2	1.334
C2-C3	1.500
C2-C4	1.509
C4-C5	1.514
C5=O6	1.219
C5-C7	1.504
C7-B8	1.588
B8-O9	1.361
B8-O10	1.354

angle	value (degrees)
C1-C2-C3	122.7
C1-C2-C4	121.4
C3-C2-C4	115.9
C2-C4-C5	110.2
C4-C5-O6	120.8
C4-C5-C7	117.8
O6-C5-C7	121.4
C5-C7-B8	113.6
C7-B8-O9	117.8
C7-B8-O10	122.0
O9-B8-O10	120.1

C=C(C)CC(=O)CC(C)C:

bond	length (Å)
C1=C2	1.335
C2-C3	1.499
C2-C4	1.509
C4-C5	1.520
C5=O6	1.212
C5-C7	1.512
C7-C8	1.522
C8-C9	1.523
C8-C10	1.524

angle	value (degrees)
C1-C2-C3	122.6
C1-C2-C4	121.3
C3-C2-C4	116.1
C2-C4-C5	109.5
C4-C5-O6	121.3
C4-C5-C7	116.1
O6-C5-C7	122.6
C5-C7-C8	114.5
C7-C8-C9	110.2
C7-C8-C10	110.7
C9-C8-C10	110.7

C=C(C)CC(=O)CC(F)F:

bond	length (Å)
C1=C2	1.334
C2-C3	1.499
C2-C4	1.509
C4-C5	1.514
C5=O6	1.210
C5-C7	1.518
C7-C8	1.504
C8-F9	1.362
C8-F10	1.359

angle	value (degrees)
C1-C2-C3	122.8
C1-C2-C4	121.3
C3-C2-C4	115.9
C2-C4-C5	110.9
C4-C5-O6	122.4
C4-C5-C7	116.5
O6-C5-C7	121.0
C5-C7-C8	111.5
C7-C8-F9	109.2
C7-C8-F10	109.7
F9-C8-F10	107.0